## Geometry and vibrations (calculated, gas phase, Å, at the energy minimum)

### C[C@@H](c1cnc(S(C)(=O)=O)[nH]1)[C@@]12CCCC[C@H]1CNCCC2, C16H27N3O2S

Vibrational wavenumbers, cm⁻¹: 24, 40, 51, 72, 103, 114, 124, 156, 178, 184, 195, 207, 237, 248, 259, 288, 305, 315, 324, 342, 349, 360, 380, 392, 402, 406, 451, 465, 504, 514, 525, 540, 568, 595, 639, 684, 696, 715, 736, 785, 794, 821, 825, 842, 868, 879, 894, 897, 902, 931, 945, 970, 977, 980, 982, 990, 1005, 1010, 1032, 1052, 1065, 1081, 1101, 1110, 1116, 1133, 1139, 1144, 1158, 1177, 1180, 1184, 1203, 1239, 1254, 1257, 1273, 1279, 1294, 1299, 1310, 1326, 1335, 1340, 1345, 1352, 1359, 1364, 1371, 1373, 1375, 1384, 1392, 1401, 1412, 1414, 1426, 1430, 1451, 1460, 1476, 1486, 1489, 1496, 1499, 1501, 1502, 1503, 1507, 1515, 1518, 1521, 1528, 1609, 2965, 2974, 3003, 3018, 3018, 3025, 3033, 3037, 3048, 3051, 3064, 3065, 3067, 3069, 3074, 3074, 3080, 3085, 3093, 3098, 3099, 3125, 3131, 3173, 3186, 3246, 3515
Zero-point energy: 270.1 kcal/mol
Entropy at 298.15 K (vibrations below 60 cm^-1 counted as 60): 607.3 J/(mol K)
Rotational constants (GHz): 0.477, 0.185, 0.167

49
C16H27N3O2S
H -2.938 -2.048 0.052
N 0.198 3.586 -0.181
O 3.109 2.176 1.654
C 3.021 4.478 0.404
H -1.350 -1.742 -3.924
C -0.045 -1.000 -2.363
C -1.647 0.345 -0.085
H -2.425 0.572 1.942
C -0.719 -1.447 1.485
H 0.455 -2.352 -0.829
C -2.797 0.533 0.920
H -2.901 -1.027 -2.193
H -0.375 0.035 -2.487
H 2.416 -2.655 0.975
H 0.815 0.829 1.300
C 0.367 -2.500 1.693
S 2.298 3.362 1.555
H -3.300 1.476 0.717
C 0.839 2.872 0.715
H -3.022 -2.762 -2.317
C 0.260 -1.276 -0.890
H 2.307 5.270 0.204
H -1.499 3.055 -1.375
N 0.306 1.642 0.908
H -0.463 -0.567 2.073
O 1.977 4.085 2.747
C -2.351 -1.954 -2.020
H 3.912 4.864 0.895
C -0.734 1.529 0.024
H 3.273 3.939 -0.504
C 1.576 -0.600 -0.502
C -1.097 -1.971 -2.887
C -2.020 -2.098 -0.536
H -1.606 -3.097 -0.363
H 2.712 -0.162 1.130
H 2.252 -1.844 2.526
H -3.534 -0.265 0.853
H 0.260 -2.914 2.696
H -2.084 0.436 -1.080
H -1.653 -1.824 1.910
H 2.371 -1.119 -1.053
H 0.210 -3.335 1.009
N 1.827 -0.616 0.936
C 1.800 -1.945 1.541
H -0.671 -2.979 -2.880
H 0.875 -1.103 -2.944
C -0.996 -1.070 0.005
C -0.796 2.745 -0.620
H 1.587 0.440 -0.835

### C[C@@H](c1cnc(S(C)(=O)=O)[nH]1)[C@]12CCCC[C@@H]1CNCCC2, C16H27N3O2S

Vibrational wavenumbers, cm⁻¹: 15, 31, 39, 77, 103, 115, 125, 133, 156, 193, 203, 222, 230, 258, 269, 293, 303, 311, 322, 326, 338, 367, 369, 388, 389, 420, 459, 468, 478, 492, 511, 558, 566, 576, 584, 620, 662, 699, 729, 740, 780, 787, 809, 821, 851, 861, 868, 887, 906, 931, 954, 971, 975, 980, 985, 991, 997, 1015, 1026, 1040, 1073, 1084, 1091, 1102, 1116, 1129, 1135, 1150, 1159, 1168, 1182, 1184, 1199, 1204, 1229, 1244, 1264, 1278, 1282, 1293, 1311, 1327, 1337, 1339, 1350, 1352, 1363, 1375, 1375, 1378, 1379, 1382, 1393, 1396, 1405, 1411, 1425, 1433, 1444, 1456, 1463, 1483, 1486, 1489, 1492, 1494, 1498, 1501, 1504, 1506, 1515, 1516, 1518, 1594, 2920, 3005, 3010, 3017, 3022, 3024, 3030, 3032, 3038, 3039, 3062, 3062, 3066, 3071, 3072, 3075, 3075, 3080, 3085, 3090, 3109, 3132, 3169, 3181, 3250, 3528, 3642
Zero-point energy: 269.8 kcal/mol
Entropy at 298.15 K (vibrations below 60 cm^-1 counted as 60): 612.3 J/(mol K)
Rotational constants (GHz): 0.493, 0.148, 0.131

49
C16H27N3O2S
C 1.549 0.397 -1.767
H -1.367 -0.048 -1.106
H 0.340 -2.024 -2.658
C 2.846 1.039 -1.273
C 3.003 -0.835 0.441
N 0.370 0.363 -3.919
O -4.469 -0.096 2.174
H 4.639 0.409 -0.225
H 2.902 -0.225 1.342
C -0.202 2.146 0.124
H 0.158 0.941 -4.721
H 1.422 1.995 -3.203
C 1.626 -1.323 -0.015
C 3.731 -0.034 -0.638
C -0.340 0.214 1.671
H -1.678 0.139 -3.380
H 1.879 -0.469 -2.350
C 0.767 1.220 -2.802
H -5.005 -0.257 5.045
H 3.371 1.482 -2.122
C -0.575 -1.455 -2.485
H -3.834 1.037 4.635
H -1.025 -1.023 -4.538
H -2.364 0.418 0.980
C 0.051 -0.337 2.872
N -1.027 -0.779 3.595
H 1.756 -2.080 -0.794
C -2.060 -0.490 2.842
H 4.045 -0.718 -1.431
H -0.398 2.756 1.005
C -0.585 -0.814 -1.093
N -1.708 0.117 1.681
H 2.654 1.852 -0.568
H 1.056 -0.436 3.248
H -1.398 -2.170 -2.525
H 0.454 2.709 -0.536
O -3.952 -2.216 3.361
C 0.446 0.825 0.550
H 3.609 -1.694 0.732
H 1.404 1.087 0.997
C -0.792 -0.468 -3.630
S -3.747 -0.814 3.189
H 1.113 -1.813 0.814
H -3.271 -0.463 5.447
C 0.738 -0.202 -0.594
H -1.149 2.001 -0.397
C -3.983 -0.033 4.748
H -0.099 1.725 -2.362
H -0.904 -1.560 -0.361

### C[C@@H](c1cnc(S(C)(=O)=O)[nH]1)[C@]12CCCC[C@H]1CNCCC2, C16H27N3O2S

Vibrational wavenumbers, cm⁻¹: 24, 30, 40, 64, 81, 111, 131, 140, 182, 193, 200, 216, 230, 242, 269, 275, 286, 302, 317, 326, 341, 357, 371, 388, 403, 411, 434, 450, 481, 496, 511, 517, 573, 595, 618, 644, 670, 700, 707, 739, 786, 791, 818, 830, 844, 858, 867, 879, 888, 931, 944, 967, 972, 979, 987, 996, 1010, 1018, 1022, 1050, 1064, 1072, 1099, 1103, 1111, 1123, 1132, 1150, 1157, 1172, 1181, 1186, 1197, 1206, 1231, 1258, 1270, 1288, 1289, 1296, 1313, 1322, 1334, 1341, 1350, 1353, 1365, 1377, 1378, 1379, 1380, 1391, 1394, 1399, 1414, 1422, 1432, 1439, 1442, 1455, 1463, 1480, 1483, 1486, 1492, 1494, 1496, 1504, 1506, 1507, 1509, 1516, 1517, 1592, 2912, 2920, 3012, 3012, 3014, 3018, 3021, 3031, 3035, 3039, 3052, 3056, 3059, 3061, 3072, 3074, 3075, 3078, 3102, 3127, 3133, 3134, 3169, 3180, 3259, 3544, 3632
Zero-point energy: 269.7 kcal/mol
Entropy at 298.15 K (vibrations below 60 cm^-1 counted as 60): 615.7 J/(mol K)
Rotational constants (GHz): 0.451, 0.161, 0.150

49
C16H27N3O2S
H 1.168 2.851 1.481
C 0.039 3.490 -0.210
N -1.174 2.228 -1.974
C -0.765 0.875 -1.631
H 0.692 -1.489 -1.964
H -0.523 4.171 -2.160
H -0.866 -0.510 -0.033
H 3.156 1.297 1.229
H 1.865 2.457 -0.060
H -1.416 2.259 -2.954
C -0.174 3.247 -1.699
C 1.356 -1.376 0.072
C -0.815 0.580 -0.124
C 1.669 0.084 0.193
C -2.138 1.084 0.465
H 1.745 -2.403 1.988
C 2.914 0.248 1.069
H 0.129 -0.397 2.300
H -2.246 2.153 0.304
C 1.423 -2.428 0.962
H -0.924 3.614 0.280
C 0.206 0.686 2.158
O 1.073 -5.333 -2.416
C 0.461 0.976 0.668
C -1.279 -5.073 -1.368
H 0.239 0.655 -2.028
H -1.152 1.127 3.765
N 0.898 -1.943 -1.089
N 1.018 -3.603 0.379
H 0.802 3.003 -2.154
C 0.921 2.456 0.493
H -2.007 -4.307 -1.117
C 0.715 -3.265 -0.851
H -2.950 0.619 -0.100
H -1.678 -5.767 -2.103
S 0.118 -4.313 -2.123
H 1.932 0.431 -0.810
H 1.065 1.024 2.740
H -2.326 -0.305 2.106
C -1.067 1.324 2.695
H -1.461 0.195 -2.127
H 0.560 4.446 -0.113
C -2.272 0.777 1.948
O -0.321 -3.413 -3.154
H -1.022 2.411 2.576
H 2.777 -0.216 2.044
H -3.199 1.203 2.334
H -0.934 -5.599 -0.482
H 3.768 -0.231 0.593

### CN(/C=C/F)CP(C)C, C6H13FNP

Vibrational wavenumbers, cm⁻¹: 43, 60, 100, 158, 183, 190, 207, 222, 231, 277, 286, 314, 362, 414, 451, 614, 683, 729, 738, 765, 817, 840, 886, 910, 930, 951, 968, 1089, 1132, 1149, 1197, 1240, 1292, 1316, 1324, 1331, 1348, 1374, 1455, 1466, 1467, 1476, 1477, 1481, 1505, 1516, 1720, 2953, 2965, 3023, 3025, 3060, 3086, 3112, 3113, 3127, 3132, 3140, 3189, 3251
Zero-point energy: 115.6 kcal/mol
Entropy at 298.15 K (vibrations below 60 cm^-1 counted as 60): 446.9 J/(mol K)
Rotational constants (GHz): 3.056, 0.543, 0.524

22
C6H13FNP
C -1.387 1.659 -0.125
C 1.665 -0.487 1.800
H 0.796 -0.160 2.368
H -0.600 2.387 0.014
H -3.509 1.513 -0.540
C -2.621 2.099 -0.376
C 0.277 -0.008 -0.565
C 2.642 -1.448 -0.654
H 3.077 -0.453 -0.768
F -2.854 3.430 -0.400
H 0.174 -0.266 -1.630
H 2.259 0.385 1.522
H -2.409 -0.576 -1.275
H 2.264 -1.138 2.435
C -2.049 -0.643 -0.238
H -1.657 -1.641 -0.066
H 2.448 -1.868 -1.639
H 0.926 0.868 -0.504
P 1.090 -1.414 0.326
N -1.010 0.327 0.033
H -2.889 -0.477 0.435
H 3.366 -2.091 -0.154

### CN(CC1CCCC1)[C@@H]1NCC[C@@H]1C[C@H]1CC[C@@H]2CCCC[C@@H]21, C21H38N2

Vibrational wavenumbers, cm⁻¹: 14, 19, 22, 28, 45, 63, 82, 98, 129, 136, 158, 172, 196, 210, 228, 237, 248, 270, 276, 310, 323, 325, 363, 380, 412, 427, 429, 466, 481, 523, 550, 555, 582, 593, 607, 632, 651, 689, 783, 789, 810, 819, 840, 851, 858, 866, 869, 881, 885, 898, 904, 922, 923, 925, 931, 937, 948, 957, 980, 984, 992, 1018, 1022, 1037, 1042, 1044, 1046, 1063, 1064, 1076, 1091, 1103, 1112, 1116, 1118, 1127, 1139, 1145, 1158, 1162, 1181, 1185, 1190, 1200, 1208, 1228, 1232, 1240, 1241, 1252, 1259, 1262, 1264, 1282, 1291, 1294, 1304, 1305, 1314, 1314, 1320, 1326, 1328, 1336, 1346, 1347, 1347, 1354, 1355, 1370, 1372, 1373, 1377, 1380, 1386, 1389, 1398, 1401, 1407, 1411, 1433, 1447, 1454, 1482, 1485, 1488, 1492, 1493, 1494, 1496, 1497, 1499, 1501, 1506, 1512, 1516, 1519, 1520, 1533, 2925, 2979, 2988, 2993, 2996, 3008, 3011, 3016, 3018, 3020, 3025, 3025, 3026, 3029, 3032, 3034, 3038, 3041, 3044, 3048, 3058, 3060, 3061, 3069, 3070, 3071, 3075, 3077, 3088, 3094, 3095, 3100, 3100, 3102, 3107, 3114, 3147, 3580
Zero-point energy: 357.8 kcal/mol
Entropy at 298.15 K (vibrations below 60 cm^-1 counted as 60): 654.7 J/(mol K)
Rotational constants (GHz): 0.465, 0.113, 0.099

61
C21H38N2
H -0.133 -0.961 5.670
H -3.954 0.503 -5.107
H 2.298 -3.086 3.742
H -2.526 -1.020 -1.325
H -2.176 3.562 -3.772
C 0.635 -0.176 -2.101
H 0.012 2.029 2.266
H 2.540 0.752 1.408
H -3.613 4.128 -2.925
H 0.963 0.725 -2.626
C 2.819 -1.101 3.097
C -3.972 2.610 -4.478
H -4.002 3.195 -5.397
H -5.000 2.477 -4.134
C 1.872 -1.704 5.332
H 0.078 1.577 4.613
C -3.144 3.251 -3.369
C 1.365 -0.243 -0.739
H 3.454 -1.424 2.268
H 2.316 0.279 -0.902
H 1.059 -1.570 1.978
H 1.773 1.114 4.564
H -3.850 2.021 -1.751
H -3.443 0.039 -2.867
H -0.753 1.162 -3.700
C -2.808 0.837 -3.250
C 1.441 -0.722 2.552
H -0.021 -2.283 4.524
C -1.368 0.344 -3.311
H 3.108 -1.757 -2.242
N 1.077 -1.388 -2.808
H -2.437 1.358 -5.326
H -0.296 0.020 0.635
N -0.816 -0.044 -2.019
C 0.462 -0.371 3.686
C 0.467 -1.358 4.848
H 1.376 -1.201 -3.752
H 2.039 -3.167 -2.204
C 0.991 1.694 2.619
H 2.339 -0.827 5.790
H 3.300 -0.214 3.522
C 2.088 -2.094 -2.020
C 0.834 1.075 4.010
C -2.959 2.102 -2.376
C 2.737 -2.179 4.170
C -1.477 -1.239 -1.514
H 2.565 -1.883 0.097
H 1.648 2.563 2.608
H -1.033 -1.543 -0.571
H -2.105 2.226 -1.712
H -0.546 -0.350 3.257
H -1.302 -0.483 -4.038
C -3.297 1.248 -4.660
C 0.670 0.477 0.407
H 3.736 -2.444 4.520
C 1.500 0.560 1.688
H 0.887 -2.315 -0.243
H 1.817 -2.470 6.107
C 1.734 -1.721 -0.588
H -1.407 -2.080 -2.214
H 0.440 1.489 0.063